**Conformers, calculated (gas phase, atoms numbered as in the SMILES, hydrogens last, ±0.1 kcal/mol)**

C[Si](C)(C)c1nccc2ccc(C(=O)Nc3ccn[nH]3)cc12:

conformer: shape | energy above the lowest (kcal/mol)
1: C1-Si2-C5-N6 120°; C11-C12-C13-O14 -26°; C12-C13-N15-C16 179°; C13-N15-C16-C17 178°; hydrogen bond N20-H···O14 2.08 Å | 0.00
2: C1-Si2-C5-N6 0°; C11-C12-C13-O14 -160°; C12-C13-N15-C16 179°; C13-N15-C16-C17 -178°; hydrogen bond N20-H···O14 2.07 Å | 0.05
3: C1-Si2-C5-N6 -178°; C11-C12-C13-O14 -18°; C12-C13-N15-C16 179°; C13-N15-C16-C17 179°; hydrogen bond N20-H···O14 2.08 Å | 0.30
4: C1-Si2-C5-N6 177°; C11-C12-C13-O14 159°; C12-C13-N15-C16 -179°; C13-N15-C16-C17 179°; hydrogen bond N20-H···O14 2.07 Å | 0.86

C[Si](C)(C)c1nccnc1[C@@H](CCc1nncc(Cl)n1)[Si](C)(C)C:

1: C1-Si2-C5-N6 61°; N9-C10-C11-C12 -45°; C10-C11-C12-C13 -63°; C11-C12-C13-C14 -60°; C12-C13-C14-N15 121° | 0.00
2: C1-Si2-C5-N6 62°; N9-C10-C11-C12 -44°; C10-C11-C12-C13 -68°; C11-C12-C13-C14 74°; C12-C13-C14-N15 76° | 0.44
3: C1-Si2-C5-N6 120°; N9-C10-C11-C12 -55°; C10-C11-C12-C13 -64°; C11-C12-C13-C14 180°; C12-C13-C14-N15 99° | 2.36
4: C1-Si2-C5-N6 121°; N9-C10-C11-C12 -55°; C10-C11-C12-C13 -63°; C11-C12-C13-C14 -179°; C12-C13-C14-N15 -102° | 2.40
5: C1-Si2-C5-N6 -119°; N9-C10-C11-C12 -54°; C10-C11-C12-C13 -66°; C11-C12-C13-C14 178°; C12-C13-C14-N15 87° | 2.40

C[Si](C)(C)c1ncncc1N:

1: C1-Si2-C5-N6 177°; C9-C10-N11-H23 -157° | 0.00
2: C1-Si2-C5-N6 -116°; C9-C10-N11-H23 -149° | 0.21